# Isomers (calculated, isolated molecules, 298.15 K)

## C15H18N2O2S (±0.3 kcal/mol)

isomer: ΔH relative to the lowest isomer listed (kcal/mol)
OC[C@H]1CC[C@H](OCc2ccccn2)Nc2ccsc21: 0.0
OC[C@H]1CC[C@@H](OCc2ccccn2)Nc2ccsc21: 0.6

## C12H15FN4O6 (±1 kcal/mol)

Cc1nc(C(=O)[C@H](OCC(N)=O)C(=O)[C@H]2[C@H](F)N[C@H]2CO)no1: 0.0
O=C(C[C@H]1[C@H](CO)[C@H](NO)OC[C@H]1F)c1nccnc1[N+](=O)[O-]: 72.2

## C4H8N2O2S (±0.19 kcal/mol)

C[S@](=O)[C@](O)(C#N)CN: 0.0
C[S@](=O)[C@@](O)(C#N)CN: 2.0

## C7H11BrO2 (±0.2 kcal/mol)

CC(C)[C@H]1C[C@H](Br)OC1=O: 0.0
CC(C)[C@H]1C[C@@H](Br)OC1=O: 1.9

## C5H6N2O5S (±0.6 kcal/mol)

CS(=O)(=O)N1C(=O)CC(=O)NC1=O: 0.0
C[S@](=O)[C@@H]1C(=O)NC(=O)[C@H]1[N+](=O)[O-]: 79.1

## C13H17N3O2 (±0.3 kcal/mol)

O=C(Nc1ccccc1)[C@]12COCN[C@H]1CCN2: 0.0
O=C(Nc1ccccc1)[C@]12COCN[C@@H]1CCN2: 5.3